**Calculated conformers of COC(=O)n1nnnc1OCCl (isolated molecules, atoms numbered as in the SMILES, hydrogens last, ±0.4 kJ/mol)**

| conformer | shape | relative energy (kJ/mol) |
| --- | --- | --- |
| 1 | C1-O2-C3-O4 0°; O2-C3-N5-N6 1°; N8-C9-O10-C11 -8°; C9-O10-C11-Cl12 -80° | 0.0 |
| 2 | C1-O2-C3-O4 1°; O2-C3-N5-N6 -180°; N8-C9-O10-C11 -8°; C9-O10-C11-Cl12 -80° | 4.0 |
| 3 | C1-O2-C3-O4 0°; O2-C3-N5-N6 -1°; N8-C9-O10-C11 0°; C9-O10-C11-Cl12 179° | 6.3 |
| 4 | C1-O2-C3-O4 0°; O2-C3-N5-N6 -180°; N8-C9-O10-C11 0°; C9-O10-C11-Cl12 -180° | 8.7 |